**Conformers, calculated (gas phase, atoms numbered as in the SMILES, hydrogens last, ±0.1 kcal/mol)**

CC(=O)CC(=O)CC(=O)Cl

| conformer | shape | ΔE (kcal/mol) |
| --- | --- | --- |
| 1 | C1-C2-C4-C5 -160°; C2-C4-C5-O6 -140°; C4-C5-C7-C8 39°; C5-C7-C8-O9 -9° | 0.00 |
| 2 | C1-C2-C4-C5 -168°; C2-C4-C5-O6 117°; C4-C5-C7-C8 -58°; C5-C7-C8-O9 6° | 0.47 |
| 3 | C1-C2-C4-C5 -165°; C2-C4-C5-O6 111°; C4-C5-C7-C8 -63°; C5-C7-C8-O9 4° | 0.49 |
| 4 | C1-C2-C4-C5 105°; C2-C4-C5-O6 -139°; C4-C5-C7-C8 -86°; C5-C7-C8-O9 3° | 0.76 |

CC(=O)CC(=O)CC(=O)F

| conformer | shape | ΔE (kcal/mol) |
| --- | --- | --- |
| 1 | C1-C2-C4-C5 -162°; C2-C4-C5-O6 -137°; C4-C5-C7-C8 37°; C5-C7-C8-O9 -12° | 0.00 |
| 2 | C1-C2-C4-C5 -172°; C2-C4-C5-O6 129°; C4-C5-C7-C8 -37°; C5-C7-C8-O9 1° | 0.32 |
| 3 | C1-C2-C4-C5 107°; C2-C4-C5-O6 -100°; C4-C5-C7-C8 70°; C5-C7-C8-O9 -7° | 0.82 |
| 4 | C1-C2-C4-C5 109°; C2-C4-C5-O6 -145°; C4-C5-C7-C8 -83°; C5-C7-C8-O9 4° | 1.00 |